**Conformers of C=C(C)[C@](O)(CC(C)C)OC (calculated, gas phase, atoms numbered as in the SMILES, hydrogens last, from a machine-learned potential, ±0.4 kJ/mol)**

conformer: shape | energy above the lowest (kJ/mol)
1: C1-C2-C4-O5 6°; C2-C4-O5-H17 -173°; C2-C4-C6-C7 49°; C4-C6-C7-C8 -172°; C2-C4-O10-C11 -60° | 0.00
2: C1-C2-C4-O5 6°; C2-C4-O5-H17 -178°; C2-C4-C6-C7 63°; C4-C6-C7-C8 -87°; C2-C4-O10-C11 -58° | 2.92
3: C1-C2-C4-O5 10°; C2-C4-O5-H17 55°; C2-C4-C6-C7 47°; C4-C6-C7-C8 -169°; C2-C4-O10-C11 176° | 3.90
4: C1-C2-C4-O5 -118°; C2-C4-O5-H17 57°; C2-C4-C6-C7 -52°; C4-C6-C7-C8 167°; C2-C4-O10-C11 -178° | 4.30
5: C1-C2-C4-O5 -151°; C2-C4-O5-H17 -171°; C2-C4-C6-C7 163°; C4-C6-C7-C8 -173°; C2-C4-O10-C11 -68° | 8.59